## Computed conformers (isolated molecules, atoms numbered as in the SMILES, hydrogens last, ±0.4 kJ/mol)

### CO[C@@H]1C=C(S)C1

| conformer | shape | ΔE (kJ/mol) |
| --- | --- | --- |
| 1 | C1-O2-C3-C4 177°; C4-C5-S6-H13 1° | 0.00 |
| 2 | C1-O2-C3-C4 177°; C4-C5-S6-H13 -166° | 0.14 |
| 3 | C1-O2-C3-C4 42°; C4-C5-S6-H13 1° | 3.16 |

### CO[C@@H]1C=C(c2ccc(Cl)cc2)C1

| conformer | shape | ΔE (kJ/mol) |
| --- | --- | --- |
| 1 | C1-O2-C3-C4 177°; C4-C5-C6-C7 0° | 0.00 |
| 2 | C1-O2-C3-C4 41°; C4-C5-C6-C7 180° | 3.54 |

### CO[C@@H]1C=C(c2ccc(F)cc2)C1

| conformer | shape | ΔE (kJ/mol) |
| --- | --- | --- |
| 1 | C1-O2-C3-C4 177°; C4-C5-C6-C7 -1° | 0.00 |
| 2 | C1-O2-C3-C4 41°; C4-C5-C6-C7 0° | 3.46 |